Electron affinities of radicals (calculated, gas phase, 298.15 K, ±1.9 kJ/mol)

radical	anion	electron affinity (kJ/mol)
[C]#CC(C)CCCN	[C-]#CC(C)CCCN	301
C#CC(C)CCC[NH]	C#CC(C)CCC[NH-]	87